Calculated positions (Å) and forces (kcal/mol/Å, ±0.2), distorted molecules. Atoms in the order of the SMILES, hydrogens last

CN(/C=C\c1ccccc1)CCC(=O)O:

Energy above the relaxed shape: 17.3 kcal/mol

atom x y z Fx Fy Fz
C1 -3.266 -0.220 0.206 -1.0 -23.5 -40.3
N2 -1.856 -0.337 0.090 62.8 -3.7 3.8
C3 -1.201 -0.904 1.187 26.1 22.6 -19.2
C4 0.144 -1.148 1.375 -53.4 -0.5 -24.1
C5 1.179 -1.235 0.386 38.1 3.8 -51.0
C6 0.976 -1.709 -0.967 30.3 11.8 27.5
C7 2.048 -1.752 -1.883 -22.9 13.7 47.9
C8 3.290 -1.293 -1.468 39.8 -32.0 -87.3
C9 3.537 -0.902 -0.213 38.0 31.4 43.4
C10 2.509 -0.829 0.696 -32.8 -13.1 8.1
C11 -1.129 0.610 -0.820 -35.1 -19.9 -0.7
C12 -0.347 1.696 -0.123 14.8 8.6 -32.0
C13 -1.175 2.689 0.585 -92.0 19.6 16.9
O14 -2.435 2.822 0.532 87.8 -13.3 -2.3
O15 -0.453 3.505 1.370 -5.6 0.5 -2.5
H16 -3.644 -1.113 0.664 -8.5 -8.4 3.2
H17 -3.548 0.624 0.727 -17.7 43.2 30.3
H18 -3.665 -0.127 -0.807 -5.9 -4.0 3.3
H19 -1.842 -0.992 2.039 -6.3 -7.2 9.4
H20 0.378 -1.471 2.340 10.4 -7.0 31.7
H21 0.022 -2.092 -1.235 -15.2 -4.8 -4.7
H22 1.875 -2.146 -2.840 -0.7 -7.9 -26.1
H23 4.171 -1.375 -2.191 -32.0 5.3 22.1
H24 4.573 -0.570 0.070 -28.5 -9.7 -4.9
H25 2.711 -0.500 1.689 1.9 5.7 14.1
H26 -1.937 1.045 -1.425 8.2 1.1 3.0
H27 -0.481 0.050 -1.508 -1.0 4.3 7.7
H28 0.377 1.262 0.549 6.0 1.5 6.2
H29 0.233 2.287 -0.897 -10.8 -16.0 18.0
H30 -1.109 4.101 1.768 4.9 -2.0 -1.4

C=C/C=C/N(C)CP(C)C:

Energy above the relaxed shape: 5.7 kcal/mol

atom x y z Fx Fy Fz
C1 -1.781 0.173 4.141 0.3 0.1 0.3
C2 -1.750 0.263 2.803 -0.4 -0.3 0.2
C3 -0.613 0.710 2.028 0.3 0.1 0.1
C4 -0.659 0.762 0.680 0.9 0.7 -0.3
N5 0.312 1.243 -0.166 -1.5 1.9 0.5
C6 1.573 1.647 0.411 -0.1 0.1 0.3
C7 0.356 0.711 -1.512 1.1 0.9 7.0
P8 1.272 -0.905 -1.693 -1.6 9.3 7.7
C9 -0.002 -2.041 -1.016 -0.3 -0.7 -2.4
C10 0.925 -1.037 -3.459 29.5 -91.1 -15.1
H11 -2.661 -0.176 4.658 -0.1 0.0 0.1
H12 -0.923 0.448 4.741 -0.3 0.0 -0.3
H13 -2.635 -0.022 2.241 0.4 0.1 0.1
H14 0.279 1.007 2.565 -0.3 -0.2 0.0
H15 -1.556 0.429 0.169 -0.3 -0.1 -0.1
H16 2.119 0.808 0.857 -0.1 0.1 0.1
H17 1.396 2.397 1.180 0.1 -0.3 -0.1
H18 2.193 2.085 -0.368 0.0 0.0 -0.1
H19 0.848 1.439 -2.163 0.4 -0.4 0.0
H20 -0.669 0.588 -1.872 0.0 -0.4 0.0
H21 -0.072 -1.917 0.063 0.4 0.5 -0.1
H22 -0.985 -1.864 -1.460 0.3 0.0 0.3
H23 0.295 -3.070 -1.220 0.0 0.1 0.0
H24 1.555 -0.435 -4.065 8.6 19.7 -9.6
H25 -0.099 -0.996 -3.737 -23.0 10.3 -4.1
H26 1.248 -2.145 -3.777 -14.2 49.7 15.6

CC(=O)CO/C=C\C(F)(F)F:

Energy above the relaxed shape: 79.3 kcal/mol

atom x y z Fx Fy Fz
C1 -1.845 -0.740 -1.003 154.1 94.7 77.0
C2 -1.775 0.981 -0.783 35.8 -136.4 -40.4
O3 -2.758 1.553 -1.026 -56.7 62.3 -1.4
C4 -0.393 1.597 -0.680 -188.6 144.1 63.7
O5 0.562 0.950 -0.241 184.5 -136.8 9.9
C6 0.654 0.464 0.983 -46.7 60.8 -22.9
C7 1.340 -0.454 1.526 88.6 -97.4 27.8
C8 2.218 -1.405 0.662 -129.2 -79.5 31.4
F9 2.575 -2.512 1.343 54.0 27.8 31.7
F10 3.087 -0.881 -0.079 47.8 17.5 -18.5
F11 1.328 -2.149 -0.163 -2.0 46.4 -21.0
H12 -2.768 -0.941 -1.294 -88.3 -25.3 -26.8
H13 -1.005 -0.825 -1.745 -24.0 -14.0 14.0
H14 -1.478 -1.105 0.026 -19.0 -4.2 -42.1
H15 -0.695 2.448 0.142 13.7 -22.7 -37.7
H16 -0.204 2.129 -1.544 13.9 20.4 -45.9
H17 0.086 0.990 1.642 -45.1 39.7 41.9
H18 1.241 -0.626 2.640 7.3 2.6 -40.7

S[C@H]1CCC=C1c1ccccc1:

Energy above the relaxed shape: 9.7 kcal/mol

atom x y z Fx Fy Fz
S1 -2.511 1.070 -0.645 -33.4 -7.1 -25.9
C2 -1.739 -0.540 -0.450 59.4 6.7 -2.5
C3 -2.028 -1.434 -1.613 -46.5 -29.5 -31.3
C4 -0.900 -1.268 -2.640 19.0 2.7 1.1
C5 0.252 -0.793 -1.751 -33.1 -8.3 -6.3
C6 -0.188 -0.416 -0.543 -1.5 17.2 16.6
C7 0.610 0.207 0.568 8.5 -17.2 -42.6
C8 1.984 0.544 0.354 -37.9 -18.1 -42.4
C9 2.696 1.095 1.344 46.5 18.4 40.3
C10 2.158 1.321 2.622 -13.5 5.3 -7.9
C11 0.817 1.018 2.801 3.4 -2.9 2.3
C12 0.035 0.440 1.792 40.7 15.8 4.7
H13 -1.751 1.787 0.112 22.6 13.7 20.5
H14 -2.003 -0.978 0.477 -12.3 -8.5 20.6
H15 -2.060 -2.506 -1.289 1.8 21.4 -1.5
H16 -3.054 -1.216 -2.049 26.5 -6.9 9.0
H17 -1.124 -0.494 -3.389 -0.1 -3.9 4.2
H18 -0.634 -2.192 -3.200 -8.4 12.1 10.6
H19 1.242 -0.746 -2.132 16.5 1.7 -0.6
H20 2.439 0.413 -0.648 -9.7 -0.4 18.7
H21 3.748 1.348 1.197 -7.0 -0.8 -3.1
H22 2.737 1.815 3.406 -4.4 -7.6 -6.8
H23 0.352 1.210 3.738 -5.7 3.6 15.6
H24 -0.970 0.221 1.967 -31.3 -7.3 6.7

CC(C)(C)c1ncccc1C=O:

Energy above the relaxed shape: 27.8 kcal/mol

atom x y z Fx Fy Fz
C1 0.224 -1.040 1.861 -25.5 -13.9 -13.8
C2 -0.527 0.079 0.989 37.6 8.1 67.5
C3 -0.454 1.418 1.929 21.4 -154.2 81.5
C4 -1.967 -0.278 0.740 -13.6 -24.6 23.8
C5 0.263 0.339 -0.275 -27.2 4.5 9.5
N6 0.713 1.576 -0.386 48.4 31.7 -35.7
C7 1.451 1.909 -1.496 -46.6 -26.4 6.6
C8 1.591 1.065 -2.608 11.6 -17.4 14.2
C9 1.151 -0.239 -2.509 -42.5 6.7 73.6
C10 0.401 -0.567 -1.298 33.8 -52.2 -61.4
C11 -0.066 -2.036 -1.271 -8.0 47.6 15.8
O12 0.079 -2.789 -2.186 10.7 -16.4 -23.6
H13 0.232 -2.039 1.335 1.4 23.7 12.1
H14 -0.326 -1.213 2.828 13.8 8.8 -20.5
H15 1.268 -0.761 2.052 -7.6 0.9 0.7
H16 -1.047 1.119 2.942 31.5 16.3 -52.1
H17 -0.946 2.130 1.478 -47.5 94.7 -50.0
H18 0.601 1.585 2.189 -14.2 9.6 -5.0
H19 -2.524 -0.494 1.693 15.9 7.7 -15.8
H20 -2.075 -1.196 0.148 -2.1 11.0 -1.9
H21 -2.450 0.554 0.275 -11.5 8.5 -12.7
H22 1.762 2.921 -1.563 9.1 15.8 4.0
H23 2.148 1.313 -3.477 8.5 16.0 -10.3
H24 1.285 -1.049 -3.187 2.9 -2.4 -16.5
H25 -0.637 -2.348 -0.404 -0.2 -4.0 9.5

C=CCC(=O)C[C@H](O)P(C)C:

Energy above the relaxed shape: 40.8 kcal/mol

atom x y z Fx Fy Fz
C1 2.798 3.087 -0.354 -103.7 -24.1 -34.7
C2 2.083 2.472 -1.374 89.6 31.3 13.1
C3 0.658 2.524 -1.560 -33.6 -44.9 102.6
C4 0.144 1.056 -1.459 22.4 103.1 129.7
O5 0.083 0.466 -2.422 -18.8 -114.7 -168.6
C6 -0.134 0.458 -0.116 -14.3 15.3 35.3
C7 -0.375 -1.042 -0.051 151.2 7.9 -13.8
O8 -1.320 -1.447 -0.891 -66.9 -39.4 10.4
P9 -0.372 -1.616 1.694 -10.4 -34.7 -34.3
C10 -2.107 -1.200 1.951 -23.3 -65.5 24.3
C11 -0.544 -3.472 1.223 -35.2 27.0 62.1
H12 3.814 3.053 -0.307 59.6 -3.2 2.5
H13 2.236 3.585 0.450 9.0 -4.3 -10.0
H14 2.653 1.999 -2.229 -13.1 9.9 27.2
H15 0.122 3.067 -0.777 9.2 7.1 2.7
H16 0.345 2.878 -2.441 -20.3 27.8 -80.7
H17 0.689 0.758 0.564 -11.9 -2.1 -4.5
H18 -1.082 0.891 0.258 10.0 9.7 -1.0
H19 0.738 -1.489 -0.423 -52.9 16.9 17.3
H20 -1.151 -1.123 -1.749 11.3 14.4 -33.5
H21 -2.425 -1.732 2.879 1.8 12.5 -10.2
H22 -2.785 -1.560 1.165 9.1 5.8 0.5
H23 -2.209 -0.182 2.110 -7.5 46.7 6.8
H24 0.387 -3.808 0.896 33.8 -14.0 -13.3
H25 -1.329 -3.670 0.506 -2.0 4.2 -4.4
H26 -0.801 -3.983 2.199 7.2 7.3 -25.3

C#CC/C=C/C=C\C=C\c1ccco1:

Energy above the relaxed shape: 11.2 kcal/mol

atom x y z Fx Fy Fz
C1 0.249 -4.122 0.313 99.2 -26.7 -108.5
C2 -0.532 -3.869 1.137 -74.7 17.8 82.8
C3 -1.494 -3.617 2.209 4.7 38.0 -24.6
C4 -1.812 -2.139 2.392 34.3 0.6 -45.5
C5 -1.280 -1.149 1.627 -5.5 -11.1 17.1
C6 -1.615 0.252 1.856 -10.8 -44.8 15.7
C7 -1.146 1.278 1.189 13.6 60.7 -34.1
C8 -0.201 1.238 0.066 -26.2 -2.2 33.1
C9 0.211 2.354 -0.529 32.3 -26.3 -39.6
C10 1.151 2.350 -1.643 -0.7 -11.0 -13.2
C11 1.677 3.345 -2.433 -27.7 31.5 37.3
C12 2.531 2.737 -3.350 21.9 -15.6 -17.2
C13 2.498 1.394 -3.107 -4.3 15.4 -5.4
O14 1.634 1.130 -2.114 -11.4 10.5 26.5
H15 0.982 -4.310 -0.496 -24.8 5.2 28.1
H16 -2.398 -4.139 2.007 -19.0 -12.3 -4.4
H17 -1.118 -3.986 3.117 13.1 -14.8 29.6
H18 -2.504 -1.897 3.136 -22.1 7.0 25.2
H19 -0.551 -1.399 0.857 -5.7 0.1 4.2
H20 -2.321 0.455 2.635 -7.3 -1.0 8.8
H21 -1.540 2.288 1.447 10.5 -18.2 -3.7
H22 0.119 0.268 -0.242 9.8 -7.5 -7.9
H23 -0.148 3.295 -0.262 -12.0 31.7 13.4
H24 1.449 4.427 -2.269 8.7 -28.8 -8.6
H25 3.150 3.216 -4.075 3.0 3.3 -6.0
H26 2.994 0.547 -3.534 1.3 -1.4 -2.9